Conformers, calculated (gas phase, atoms numbered as in the SMILES, hydrogens last, from a machine-learned potential, ±0.1 kcal/mol)

C=CC[C@H](C)c1cc2c(c3c1C[C@H](Cl)N3)C[C@@H](C(N)=O)C2:

conformer: shape, ΔE (kcal/mol)
1: C1-C2-C3-C4 -109°; C2-C3-C4-C5 -170°; C3-C4-C6-C7 75°; C16-C17-C18-N19 -119°; C17-C18-N19-H39 -178°, 0.00
2: C1-C2-C3-C4 -113°; C2-C3-C4-C5 -173°; C3-C4-C6-C7 -109°; C16-C17-C18-N19 -128°; C17-C18-N19-H39 -178°, 0.35
3: C1-C2-C3-C4 -116°; C2-C3-C4-C5 65°; C3-C4-C6-C7 99°; C16-C17-C18-N19 57°; C17-C18-N19-H39 178°, 0.41
4: C1-C2-C3-C4 114°; C2-C3-C4-C5 -178°; C3-C4-C6-C7 -109°; C16-C17-C18-N19 -130°; C17-C18-N19-H39 0°, 0.51
5: C1-C2-C3-C4 119°; C2-C3-C4-C5 -65°; C3-C4-C6-C7 62°; C16-C17-C18-N19 -117°; C17-C18-N19-H39 -5°, 0.55

C=CC[C@H](C)c1cc2c(c3c1C[C@@H](Cl)N3)C[C@H](C(N)=O)C2:

1: C1-C2-C3-C4 -105°; C2-C3-C4-C5 -170°; C3-C4-C6-C7 74°; C16-C17-C18-N19 119°; C17-C18-N19-H39 4°, 0.00
2: C1-C2-C3-C4 118°; C2-C3-C4-C5 -65°; C3-C4-C6-C7 64°; C16-C17-C18-N19 127°; C17-C18-N19-H39 1°, 0.46
3: C1-C2-C3-C4 -113°; C2-C3-C4-C5 -63°; C3-C4-C6-C7 92°; C16-C17-C18-N19 128°; C17-C18-N19-H39 -2°, 0.50
4: C1-C2-C3-C4 -130°; C2-C3-C4-C5 178°; C3-C4-C6-C7 -128°; C16-C17-C18-N19 130°; C17-C18-N19-H39 178°, 0.58
5: C1-C2-C3-C4 118°; C2-C3-C4-C5 -70°; C3-C4-C6-C7 -128°; C16-C17-C18-N19 136°; C17-C18-N19-H39 177°, 0.89

C[C@H](c1ccncc1)P(C)C:

1: C1-C2-C3-C4 125°; C1-C2-P9-C10 -72°, 0.00
2: C1-C2-C3-C4 -38°; C1-C2-P9-C10 179°, 0.19
3: C1-C2-C3-C4 157°; C1-C2-P9-C10 61°, 1.51